# Computed isomers (gas phase, 298.15 K)

## C7H10FN (±0.19 kcal/mol)

| isomer | ΔH relative to the lowest isomer listed (kcal/mol) |
| --- | --- |
| C=CC/C=C/C=N/CF | 0.0 |
| C=CC/C=C\C=N\CF | 1.9 |
| C=CC/C=C/C=N\CF | 4.6 |
| C=CC/C=C\C=N/CF | 7.1 |

## C4H7BF2O2 (±0.19 kcal/mol)

| isomer | ΔH relative to the lowest isomer listed (kcal/mol) |
| --- | --- |
| C/C(=C/C(F)F)B(O)O | 0.0 |
| C/C(=C\C(F)F)B(O)O | 1.2 |

## C13H23N5OS (±0.3 kcal/mol)

| isomer | ΔH relative to the lowest isomer listed (kcal/mol) |
| --- | --- |
| c1nncn1CO[C@@H]1CNCC[C@H]2SCNCC[C@@H]2C1 | 0.0 |
| c1nncn1CO[C@@H]1CNCC[C@@H]2SCNCC[C@H]2C1 | 0.0 |
| c1nncn1CO[C@@H]1CNCC[C@H]2SCNCC[C@H]2C1 | 0.2 |
| c1nncn1CO[C@@H]1CNCC[C@@H]2SCNCC[C@@H]2C1 | 2.1 |

## C11H19N5O4S3 (±0.3 kcal/mol)

| isomer | ΔH relative to the lowest isomer listed (kcal/mol) |
| --- | --- |
| C[C@@]1(S(N)(=O)=O)CCC[C@@H](Cc2nccnn2)[C@@H](S(N)(=O)=O)S1 | 0.0 |
| C[C@@]1(S(N)(=O)=O)CCC[C@H](Cc2nccnn2)[C@@H](S(N)(=O)=O)S1 | 1.2 |
| C[C@@]1(S(N)(=O)=O)CCC[C@@H](Cc2nccnn2)[C@H](S(N)(=O)=O)S1 | 2.9 |
| C[C@@]1(S(N)(=O)=O)CCC[C@H](Cc2nccnn2)[C@H](S(N)(=O)=O)S1 | 5.1 |

## C6H6O4 (±0.5 kcal/mol)

| isomer | ΔH relative to the lowest isomer listed (kcal/mol) |
| --- | --- |
| O=C=C(CC=O)CC(=O)O | 0.0 |
| O=C=C(C[C@@H]1CO1)C(=O)O | 15.1 |
| O=C=C(CC(=O)O)[C@@H]1CO1 | 22.3 |

## C10H15F2N5O2 (±0.3 kcal/mol)

| isomer | ΔH relative to the lowest isomer listed (kcal/mol) |
| --- | --- |
| O=C(N[C@H]1CC[C@H](NO)CC1)c1ncn(C(F)F)n1 | 0.0 |
| O=C(N[C@H]1CC[C@@H](NO)CC1)c1ncn(C(F)F)n1 | 3.6 |

## C12H17N3O (±0.3 kcal/mol)

| isomer | ΔH relative to the lowest isomer listed (kcal/mol) |
| --- | --- |
| C(/COC1CCCCC1)=N\c1cnccn1 | 0.0 |
| C(/COC1CCCCC1)=N/c1cnccn1 | 2.0 |

## C15H11NO2 (±0.8 kcal/mol)

| isomer | ΔH relative to the lowest isomer listed (kcal/mol) |
| --- | --- |
| O=C(O)c1cc2cccc(-c3ccccc3)c2[nH]1 | 0.0 |
| N#Cc1ccc(-c2cccc(CC(=O)O)c2)cc1 | 11.8 |
| Cc1cccc([N+](=O)[O-])c1C#Cc1ccccc1 | 119.0 |